Enthalpies of isomers of C5H4F3NO4 (calculated, isolated molecules, 298.15 K, machine-learned potential, ±0.2 kcal/mol):

isomer: relative enthalpy (kcal/mol)
O=C(O)/C=N\C(=O)COC(F)(F)F: 0.0
O=C(O)/C=N/C(=O)COC(F)(F)F: 0.6